Computed vibrations of CN(/C=C/Cc1ccccc1)CCCO, C13H19NO (isolated molecules, harmonic):

Vibrational wavenumbers, cm⁻¹: 26, 29, 40, 58, 98, 116, 164, 182, 203, 230, 267, 308, 336, 358, 390, 404, 412, 438, 493, 514, 573, 619, 629, 655, 712, 768, 792, 805, 830, 860, 882, 913, 933, 938, 952, 980, 987, 1004, 1004, 1019, 1032, 1051, 1091, 1099, 1112, 1117, 1155, 1171, 1198, 1202, 1208, 1223, 1234, 1250, 1294, 1327, 1334, 1342, 1361, 1367, 1383, 1385, 1399, 1423, 1456, 1465, 1485, 1487, 1493, 1499, 1503, 1518, 1522, 1534, 1633, 1654, 1711, 2969, 2982, 2985, 3020, 3042, 3054, 3069, 3090, 3094, 3099, 3150, 3169, 3171, 3174, 3179, 3185, 3194, 3206, 3696
Zero-point energy: 785 kJ/mol
Entropy at 298.15 K (vibrations below 60 cm^-1 counted as 60): 516.7 J/(mol K)
Rotational constants (GHz): 0.961, 0.285, 0.258